# Bonds broken and formed (calculated, isolated molecules, 298.15 K, bond dissociation enthalpies in kJ/mol, ±2 kJ/mol)

CSC1CCCC1C(C)C + Cl → CCl + CCC1CCCC1SC; broken C-C in CSC1CCCC1C(C)C 371.8, Cl-H in Cl 431.1; formed C-Cl in CCl 349.7, C-H in CCC1CCCC1SC 415.0; ΔH 802.9 - 764.7 = 38.2 kJ/mol

COCN(C)C(=O)CF + Cl → COC(Cl)N(C)C(=O)CF + [H][H]; broken C-H in COCN(C)C(=O)CF 397.8, Cl-H in Cl 431.1; formed C-Cl in COC(Cl)N(C)C(=O)CF 343.4, H-H in [H][H] 435.4; ΔH 828.9 - 778.8 = 50.1 kJ/mol